# Reaction thermochemistry, computed (gas phase, 298.15 K, ±0.03 eV)

| reaction | type | ΔH (eV) |
| --- | --- | --- |
| CC(=O)c1cccc(Br)c1Cl + ClCl → CC(=O)c1cc(Cl)cc(Br)c1Cl + Cl | chlorination of the aromatic ring | -1.206 |
| CC(=O)c1cccc(Br)c1Cl + [H][H] → CC(O)c1cccc(Br)c1Cl | hydrogenation of the C=O bond | -0.738 |